## Computed conformers (gas phase, atoms numbered as in the SMILES, hydrogens last, machine-learned potential, ±0.4 kJ/mol)

### Cc1nc(S)ccc1[C@@H](Cl)OCCC[C@@H]1CC[C@H](C(N)=O)SC1

| conformer | shape | energy above the lowest (kJ/mol) |
| --- | --- | --- |
| 1 | N3-C4-S5-H27 -1°; C7-C8-C9-Cl10 -92°; C8-C9-O11-C12 171°; C9-O11-C12-C13 -174°; O11-C12-C13-C14 -76°; C14 on C15 equatorial; C19 on C18 axial | 0.00 |
| 2 | N3-C4-S5-H27 0°; C7-C8-C9-Cl10 104°; C8-C9-O11-C12 167°; C9-O11-C12-C13 178°; O11-C12-C13-C14 -66°; C14 on C15 equatorial; C19 on C18 axial | 10.18 |
| 3 | N3-C4-S5-H27 5°; C7-C8-C9-Cl10 123°; C8-C9-O11-C12 80°; C9-O11-C12-C13 -165°; O11-C12-C13-C14 59°; C14 on C15 equatorial; C19 on C18 axial | 11.59 |
| 4 | N3-C4-S5-H27 -166°; C7-C8-C9-Cl10 109°; C8-C9-O11-C12 90°; C9-O11-C12-C13 -75°; O11-C12-C13-C14 179°; C14 on C15 equatorial; C19 on C18 axial | 12.56 |
| 5 | N3-C4-S5-H27 0°; C7-C8-C9-Cl10 106°; C8-C9-O11-C12 168°; C9-O11-C12-C13 -171°; O11-C12-C13-C14 -58°; C14 on C15 equatorial; C19 on C18 axial | 19.00 |

### Cc1nc(S)ccc1[C@@H](Cl)OCCC[C@H]1CC[C@@H](C(N)=O)SC1

| conformer | shape | energy above the lowest (kJ/mol) |
| --- | --- | --- |
| 1 | N3-C4-S5-H27 9°; C7-C8-C9-Cl10 103°; C8-C9-O11-C12 119°; C9-O11-C12-C13 -78°; O11-C12-C13-C14 -64°; C14 on C15 equatorial; C19 on C18 axial | 0.00 |
| 2 | N3-C4-S5-H27 3°; C7-C8-C9-Cl10 110°; C8-C9-O11-C12 163°; C9-O11-C12-C13 -177°; O11-C12-C13-C14 61° | 13.47 |
| 3 | N3-C4-S5-H27 0°; C7-C8-C9-Cl10 -46°; C8-C9-O11-C12 170°; C9-O11-C12-C13 -176°; O11-C12-C13-C14 -77° | 15.36 |
| 4 | N3-C4-S5-H27 0°; C7-C8-C9-Cl10 -98°; C8-C9-O11-C12 169°; C9-O11-C12-C13 180°; O11-C12-C13-C14 -64° | 17.83 |
| 5 | N3-C4-S5-H27 0°; C7-C8-C9-Cl10 -22°; C8-C9-O11-C12 -52°; C9-O11-C12-C13 -170°; O11-C12-C13-C14 58° | 28.87 |